Proton affinities, computed (gas phase, 298.15 K, machine-learned potential, ±2 kJ/mol)

Fc1ccc2ccc(C(F)(F)F)nc2c1

| ion formed | atom | proton affinity (kJ/mol) |
| --- | --- | --- |
| Fc1ccc2ccc(C(F)(F)F)[nH+]c2c1 | N | 902 |

OC(C=CC1CC1)C1CO1

| ion formed | atom | proton affinity (kJ/mol) |
| --- | --- | --- |
| OC(C=CC1CC1)C1C[OH+]1 | O | 839 |
| [OH2+]C(C=CC1CC1)C1CO1 | O | 826 |

CNC(B(O)O)c1c(F)cccc1C(O)NC#CN

| ion formed | atom | proton affinity (kJ/mol) |
| --- | --- | --- |
| C[NH2+]C(B(O)O)c1c(F)cccc1C(O)NC#CN | N | 982 |
| CNC(B(O)O)c1c(F)cccc1C(O)[NH2+]C#CN | N | 900 |
| CNC(B(O)O)c1c(F)cccc1C(O)NC#C[NH3+] | N | 843 |

CC(=O)OC1CN(C(=O)O)CCO1

| ion formed | atom | proton affinity (kJ/mol) |
| --- | --- | --- |
| CC(=O)OC1CN(C(O)=[OH+])CCO1 | O | 880 |
| CC(=[OH+])OC1CN(C(=O)O)CCO1 | O | 854 |
| CC(=O)OC1CN(C(=O)O)CC[OH+]1 | O | 826 |
| CC(=O)[OH+]C1CN(C(=O)O)CCO1 | O | 743 |

Cc1ccc(NC(=O)Nc2ccncc2)cc1

| ion formed | atom | proton affinity (kJ/mol) |
| --- | --- | --- |
| Cc1ccc(NC(=O)Nc2cc[nH+]cc2)cc1 | N | 989 |
| Cc1ccc(NC(=[OH+])Nc2ccncc2)cc1 | O | 907 |

CCCC(O)C(O)Br

| ion formed | atom | proton affinity (kJ/mol) |
| --- | --- | --- |
| CCCC([OH2+])C(O)Br | O | 794 |
| CCCC(O)C([OH2+])Br | O | 773 |

CC(=O)NCCCc1ccccc1

| ion formed | atom | proton affinity (kJ/mol) |
| --- | --- | --- |
| CC(=[OH+])NCCCc1ccccc1 | O | 928 |

NC(=O)C1CCCC([N+](=O)[O-])O1

| ion formed | atom | proton affinity (kJ/mol) |
| --- | --- | --- |
| NC(=[OH+])C1CCCC([N+](=O)[O-])O1 | O | 875 |